Bond lengths and angles of C[S@](=O)[C@H]1O[C@H]1c1ccccc1 (calculated, gas phase, atoms numbered as in the SMILES, hydrogens last):

bond: length (Å)
C1-S2: 1.799
S2=O3: 1.480
S2-C4: 1.802
C4-O5: 1.416
O5-C6: 1.429
C6-C7: 1.487
C7:C8: 1.394
C8:C9: 1.390
C9:C10: 1.391
C10:C11: 1.391
C11:C12: 1.390
C6-C4: 1.470
C12:C7: 1.392

angle: value (degrees)
C1-S2-O3: 106.9
C1-S2-C4: 93.8
O3-S2-C4: 105.8
S2-C4-O5: 116.3
S2-C4-C6: 122.2
O5-C4-C6: 59.3
C4-O5-C6: 62.2
O5-C6-C7: 118.0
O5-C6-C4: 58.4
C7-C6-C4: 123.0
C6-C7-C8: 118.8
C6-C7-C12: 121.5
C8-C7-C12: 119.7
C7-C8-C9: 120.3